Calculated geometry (gas phase, Å, at the energy minimum)

19
C6H9N2OP
C -1.0924 0.1129 -1.6129
H 1.3963 -2.5720 -0.1323
H -3.2716 0.5421 2.1349
H 2.0676 2.0485 -0.2819
H 1.4193 -1.4620 1.2584
C 2.2546 1.0855 0.1906
C 1.8514 -1.6735 0.2813
H 2.9220 -1.8501 0.3819
C -0.2014 0.0101 -0.5500
H 3.3326 0.9569 0.2851
N -0.6166 0.1068 0.7204
C -1.9144 0.3048 0.8939
C -2.4281 0.3208 -1.2986
N -2.8577 0.4198 -0.0427
H -3.1820 0.4119 -2.0698
P 1.6000 -0.2642 -0.8677
H -0.7536 0.0340 -2.6343
O -2.3192 0.4005 2.1668
H 1.7931 1.0669 1.1769

Structure: CP(C)c1ccnc(O)n1

30
C10H17N2P
H -0.2694 0.5785 4.0789
H 0.7732 1.3388 -3.4083
H 1.9765 3.0276 0.7851
N 1.4600 1.2351 1.6484
H -0.0388 -1.6188 -3.4002
H -2.3334 0.5768 -1.4381
C -0.8029 -1.8753 2.5790
C 0.4241 -1.2250 -2.4948
C 0.6108 -0.0505 4.2100
H -1.5704 -1.1025 2.5400
C -0.3161 0.0376 -2.0433
H 0.9731 2.4876 -1.4261
C -0.2552 1.0833 -3.1513
H 1.4701 -1.0058 -2.7123
H 0.3858 -1.9869 -1.7190
H -1.0015 -2.5410 3.4184
C 0.3259 0.5297 -0.7590
H -0.7327 0.6861 -4.0467
C -1.7789 -0.3087 -1.7517
P 0.8767 -1.1682 2.7820
H 0.4925 -0.6564 5.1076
C 0.8483 0.0626 1.4243
H 1.4842 0.5852 4.3297
C 1.4870 2.0761 0.6166
H -0.7804 1.9971 -2.8712
H -1.8435 -1.0541 -0.9618
C 0.9287 1.7759 -0.6176
H -2.2497 -0.7057 -2.6518
H -0.8364 -2.4554 1.6602
N 0.2927 -0.3238 0.2731

Structure: CP(C)c1nccc(C(C)(C)C)n1

23
C7H11N2OPS
H -1.4661 2.5565 -1.7307
C 0.4929 -0.4265 -0.5127
C 1.2725 -3.0061 -1.2545
H 0.8055 -3.4040 1.7673
C -0.1691 0.8799 -2.2585
C -0.3414 2.8858 2.0334
H 0.1973 2.0188 2.4089
H 1.7629 -2.6348 -2.1506
H -0.1388 1.0721 -3.3234
H 0.2731 3.4785 1.3592
O -2.3393 3.4639 0.3859
C -0.8386 1.3483 -0.0688
H 1.7340 -3.9507 -0.9687
P 1.5216 -1.8087 0.1092
C 0.3783 -2.4820 1.3745
H -0.7125 3.4970 2.8515
N -0.1646 0.3056 0.3997
H 0.2825 -1.7692 2.1897
H -0.6095 -2.6887 0.9635
C -0.8967 1.6993 -1.4048
N 0.5231 -0.1757 -1.8295
S -1.7839 2.3093 1.1271
H 0.2165 -3.1687 -1.4677

Structure: CP(C)c1nccc([S@@](C)=O)n1

21
C6H11N2PSi
C 0.3258 2.2477 1.0285
C -0.0793 -2.3078 -1.3599
H 3.9162 1.2228 0.2388
H 2.8307 1.6816 -1.8646
C -2.4819 -1.9836 0.0852
H 0.5605 3.2875 1.2044
H -0.3674 -3.3017 -1.7017
P -0.6731 -2.0949 0.3612
H -0.4989 -1.5590 -2.0314
N 0.8658 0.1275 0.0911
H -1.5513 2.2680 2.0934
H -2.9693 -1.6929 1.0121
H -2.8445 -2.9689 -0.2066
H 1.0048 -2.2332 -1.3781
H -2.7336 -1.2616 -0.6913
H 2.9927 3.4117 -0.1863
Si 2.8263 1.9633 -0.4192
N -1.1656 0.4079 1.3093
C -0.8453 1.6829 1.5171
C -0.2939 -0.3165 0.5890
C 1.1814 1.4194 0.3091

Structure: CP(C)c1nccc([SiH3])n1

20
C5H7BN2O4S
H 3.5543 -1.6999 0.1714
C 0.0230 -0.6437 0.6282
S 1.5538 -1.3348 1.2507
O -2.1082 2.9902 -1.6924
C -1.1689 -1.3094 0.8485
O 1.2756 -2.7011 1.5786
H -3.2895 -1.1069 0.5072
C -2.3089 -0.6690 0.3755
H 0.9120 2.5755 -0.9372
H 2.1737 -1.8934 -0.9479
H -1.1933 -2.2626 1.3531
N -2.2548 0.4994 -0.2619
C -1.0438 1.0549 -0.4324
H 2.7235 -0.2495 -0.4700
H -2.8616 2.4277 -1.4891
C 2.6059 -1.2829 -0.1602
O 2.0658 -0.4372 2.2379
B -0.9769 2.4462 -1.1994
O 0.2072 3.0745 -1.3587
N 0.1110 0.5219 -0.0019

Structure: CS(=O)(=O)c1ccnc(B(O)O)n1

17
C6H5N3O2S
H 2.3052 -2.4351 -1.2200
C 1.4453 -1.8352 -0.9563
O -0.2985 0.4808 2.7021
C -0.7574 2.3118 0.9105
S 0.3184 1.0830 1.5624
C 0.3520 -0.1559 0.2675
N -2.9426 -1.8114 -2.5893
H -0.3235 2.7187 0.0018
N 0.3170 -2.0981 -1.6182
C 1.5271 -0.8432 0.0123
H 2.4404 -0.6061 0.5356
O 1.6490 1.6043 1.6455
C -1.9618 -1.6121 -2.0106
H -0.8157 3.0751 1.6834
C -0.7351 -1.3527 -1.2877
N -0.7904 -0.3898 -0.3664
H -1.7294 1.8660 0.7274

Structure: CS(=O)(=O)c1ccnc(C#N)n1